# Heats of reaction (calculated, gas phase, 298.15 K, ±0.6 kcal/mol)

reaction: heat of reaction (kcal/mol)
C=CC(C)CCCC + ClCl → C=CC(C)CCC(C)Cl + Cl: -32.3
O=C(CB(O)O)NCCF + C → CB(O)O + CC(=O)NCCF: 7.6
CC#CCC(=O)NCC(F)(F)F + ClCl → CC#CCC(=O)NC(Cl)C(F)(F)F + Cl: -26.0
C=CCCC(O)=CN(C)C + O → C=CCCC(O)(O)CN(C)C: -13.7